**Computed tautomeric equilibria (isolated molecules, 298.15 K, from a machine-learned potential, ±0.03 eV)**

tautomer A                   tautomer B                   ΔH (A to B) (eV)  ΔG (A to B) (eV)
C=Cc1cccc2cc(C(=O)O)[nH]c12  C=Cc1cccc2c1=NC(=C(O)O)C=2   1.368             1.377
C=Cc1cccc2cc(C(=O)O)[nH]c12  C=Cc1cccc2c1=NC(C(=O)O)C=2   1.371             1.369
C=Cc1cccc2cc(C(C)=O)[nH]c12  C=Cc1cccc2c1=NC(C(C)=O)C=2   1.396             1.402
C=Cc1cccc2cc(C(C)=O)[nH]c12  C=Cc1cccc2c1=NC(=C(C)O)C=2   0.955             0.981
C=Cc1cccc2cc(C(C)=O)[nH]c12  C=Cc1cccc2cc(C(=C)O)[nH]c12  0.628             0.657
C=Cc1cccc2cc(C(C)=O)[nH]c12  C=Cc1cccc2c1=NC(C(=C)O)C=2   1.907             1.938
C=Cc1cccc2cc(C=O)[nH]c12     C=Cc1cccc2c1=NC(=CO)C=2      0.985             1.002
C=Cc1cccc2cc(C=O)[nH]c12     C=Cc1cccc2c1=NC(C=O)C=2      1.450             1.438
C=Cc1cccc2cc(N)[nH]c12       C=Cc1cccc2c1N=C(N)C2         -0.062            -0.062
C=Cc1cccc2cc(N)[nH]c12       CC=c1cccc2c1=NC(N)=C2        0.805             0.792
C=Cc1cccc2cc(N)[nH]c12       C=Cc1cccc2c1NC(=N)C2         0.060             0.072
C=Cc1cccc2cc(N)[nH]c12       CC=c1cccc2c1=NC(=N)C2        0.840             0.832